**Calculated heats of reaction (isolated molecules, 298.15 K, machine-learned potential, ±0.6 kcal/mol)**

reaction: type, reaction enthalpy (kcal/mol), Gibbs energy of reaction (kcal/mol)
C=CCOCC(C)(C)C + Br = CC(C)(C)COCCCBr: addition of hydrogen bromide to the C=C bond, -18.9, -7.7
C=CCOCC(C)C + C = C=CC + COCC(C)C: exchange of groups with methane, 4.3, 2.1
C=CCOCC(N)=O + [H][H] = CCCOCC(N)=O: hydrogenation of the C=C bond, -31.6, -23.0
C=CCOCC1CC1 + O = OCCCOCC1CC1: addition of water to the C=C bond, -11.0, 0.9
C=CCOCCC + Br = CCCOCCCBr: addition of hydrogen bromide to the C=C bond, -18.5, -7.3
C=CCOCCN + C=CC=C = NCCOCC1CC=CCC1: Diels-Alder reaction with 1,3-butadiene, -41.0, -26.2